Conformers (computed, gas phase, atoms numbered as in the SMILES, hydrogens last, from a machine-learned potential, ±0.4 kJ/mol)

COc1ccc(/C=C\C=C/[Si](C)(C)C)cc1

conformer: shape | relative energy (kJ/mol)
- 1: C1-O2-C3-C4 0°; C5-C6-C7-C8 -39°; C7-C8-C9-C10 174°; C9-C10-Si11-C12 64° | 0.0
- 2: C1-O2-C3-C4 0°; C5-C6-C7-C8 146°; C7-C8-C9-C10 172°; C9-C10-Si11-C12 -56° | 0.2
- 3: C1-O2-C3-C4 180°; C5-C6-C7-C8 -40°; C7-C8-C9-C10 174°; C9-C10-Si11-C12 63° | 0.3
- 4: C1-O2-C3-C4 0°; C5-C6-C7-C8 149°; C7-C8-C9-C10 168°; C9-C10-Si11-C12 -54° | 0.4

COc1ccc(/C=C\C=C\[Si](C)(C)C)cc1

- 1: C1-O2-C3-C4 180°; C5-C6-C7-C8 143°; C7-C8-C9-C10 173°; C9-C10-Si11-C12 3° | 0.0
- 2: C1-O2-C3-C4 177°; C5-C6-C7-C8 37°; C7-C8-C9-C10 -174°; C9-C10-Si11-C12 119° | 0.3
- 3: C1-O2-C3-C4 -179°; C5-C6-C7-C8 -40°; C7-C8-C9-C10 175°; C9-C10-Si11-C12 -117° | 0.3
- 4: C1-O2-C3-C4 -180°; C5-C6-C7-C8 -38°; C7-C8-C9-C10 176°; C9-C10-Si11-C12 8° | 0.4

C[Si](C)(C)[C@@]12Cc3nncnc3C[C@@H]1SCO[C@@H]2C(=O)O

- 1: C1-Si2-C5-C6 150°; O17-C18-C19-O20 174°; C18-C19-O21-H40 2°; Si2 on C5 equatorial; C6 on C5 axial; C13 on C14 equatorial; C19 on C18 equatorial; hydrogen bond O21-H···O17 1.84 Å | 0.0
- 2: C1-Si2-C5-C6 83°; O17-C18-C19-O20 -82°; C18-C19-O21-H40 -175°; Si2 on C5 equatorial; C6 on C5 axial; C13 on C14 equatorial; C19 on C18 equatorial | 2.0
- 3: C1-Si2-C5-C6 75°; O17-C18-C19-O20 111°; C18-C19-O21-H40 175°; Si2 on C5 equatorial; C6 on C5 axial; C13 on C14 equatorial; C19 on C18 equatorial | 3.5

C[Si](C)(C)[C@@]12Cc3nncnc3C[C@H]1SCO[C@@H]2C(=O)O

- 1: C1-Si2-C5-C6 31°; O17-C18-C19-O20 -54°; C18-C19-O21-H40 179°; Si2 on C5 axial; C6 on C5 equatorial; C13 on C14 equatorial; C19 on C18 axial | 0.0
- 2: C1-Si2-C5-C6 76°; O17-C18-C19-O20 -61°; C18-C19-O21-H40 179°; Si2 on C5 axial; C6 on C5 equatorial; C13 on C14 equatorial; C19 on C18 axial | 3.1
- 3: C1-Si2-C5-C6 78°; O17-C18-C19-O20 -112°; C18-C19-O21-H40 -178°; Si2 on C5 axial; C6 on C5 equatorial; C13 on C14 equatorial; C19 on C18 axial | 5.9

C[Si](C)(C)[C@@]12Cc3nncnc3C[C@H]1SCO[C@H]2C(=O)O

- 1: C1-Si2-C5-C6 -41°; O17-C18-C19-O20 179°; C18-C19-O21-H40 2°; Si2 on C5 axial; C6 on C5 equatorial; C13 on C14 equatorial; C19 on C18 equatorial; hydrogen bond O21-H···O17 1.87 Å | 0.0
- 2: C1-Si2-C5-C6 32°; O17-C18-C19-O20 32°; C18-C19-O21-H40 -178°; Si2 on C5 axial; C6 on C5 equatorial; C13 on C14 equatorial; C19 on C18 equatorial | 0.6
- 3: C1-Si2-C5-C6 35°; O17-C18-C19-O20 -157°; C18-C19-O21-H40 -180°; Si2 on C5 axial; C6 on C5 equatorial; C13 on C14 equatorial; C19 on C18 equatorial | 1.9
- 4: C1-Si2-C5-C6 80°; O17-C18-C19-O20 177°; C18-C19-O21-H40 -177°; Si2 on C5 axial; C6 on C5 equatorial; C13 on C14 equatorial; C19 on C18 equatorial | 6.8

CC(C)(C)C#CC1CCCNCCC1

- 1: differs in other angles | 0.0
- 2: differs in other angles | 1.7
- 3: differs in other angles | 2.5
- 4: differs in other angles | 8.1
- 5: differs in other angles | 11.7